Electron affinities of radicals, calculated (isolated molecules, 298.15 K, ±0.02 eV)

radical: anion, electron affinity (eV)
[CH2]C(=O)c1nccc(C(=O)OC)n1: [CH2-]C(=O)c1nccc(C(=O)OC)n1, 2.140